Vibrations of CC(C)[C@@H]1C[C@H](C(C)(C)C)OC1=O, C11H20O2 (computed, gas phase, harmonic)

Vibrational wavenumbers, cm⁻¹: 40, 53, 70, 106, 157, 202, 214, 221, 250, 256, 258, 275, 294, 310, 317, 348, 382, 395, 443, 490, 518, 574, 594, 644, 733, 786, 813, 866, 911, 934, 953, 956, 964, 971, 989, 1002, 1031, 1039, 1043, 1054, 1096, 1140, 1170, 1197, 1212, 1229, 1247, 1264, 1279, 1312, 1314, 1347, 1370, 1375, 1389, 1400, 1403, 1406, 1410, 1426, 1434, 1486, 1492, 1493, 1496, 1500, 1506, 1513, 1514, 1517, 1518, 1529, 1839, 3010, 3016, 3027, 3028, 3031, 3035, 3038, 3051, 3077, 3100, 3100, 3104, 3107, 3108, 3112, 3113, 3120, 3124, 3127, 3134
Zero-point energy: 8.049 eV
Entropy at 298.15 K (vibrations below 60 cm^-1 counted as 60): 494.5 J/(mol K)
Rotational constants (GHz): 1.322, 0.512, 0.445